Enthalpies of isomers (computed, gas phase, 298.15 K, ±1 kJ/mol):

C5H5N3O4

isomer                  relative enthalpy (kJ/mol)
O/N=C/c1noc(/C=N/O)c1O  0
O/N=C\c1onc(/C=N/O)c1O  5
O/N=C\c1noc(/C=N/O)c1O  8
O/N=C\c1noc(/C=N\O)c1O  10

C11H12BrNO

isomer                          relative enthalpy (kJ/mol)
C=C[C@@H](O/C=C\Br)c1ccc(N)cc1  0
C=C[C@@H](O/C=C/Br)c1ccc(N)cc1  2

C4H7BO4S

isomer                relative enthalpy (kJ/mol)
O=C(/C=C(\O)S)CB(O)O  0
O=C(/C=C(/O)S)CB(O)O  28

C9H8BrNO

isomer                 relative enthalpy (kJ/mol)
O=C(CBr)/N=C/c1ccccc1  0
O=C(CBr)/N=C\c1ccccc1  13

C9H17BrN2O2

isomer                                   relative enthalpy (kJ/mol)
CC(=O)[C@@H]1C[C@@H](Br)CCN[C@@H](NO)C1  0
CC(=O)[C@@H]1C[C@@H](Br)CCN[C@H](NO)C1   1
CC(=O)[C@@H]1C[C@H](Br)CCN[C@@H](NO)C1   2
CC(=O)[C@@H]1C[C@H](Br)CCN[C@H](NO)C1    4

C10H12N6O2

isomer                                          relative enthalpy (kJ/mol)
CC(=O)[C@@H]1CCC[C@@H](/N=N/c2nnon2)[C@H]1C#N   0
CC(=O)[C@@H]1CCC[C@@H](/N=N/c2nnon2)[C@@H]1C#N  2